## Conformers, computed (gas phase, atoms numbered as in the SMILES, hydrogens last, ±0.004 eV)

### CC#CCC(=O)C(=O)CC(C)C

conformer  shape                                                                      relative energy (eV)
1          C3-C4-C5-O6 -113°; C4-C5-C7-O8 31°; C5-C7-C9-C10 73°; C7-C9-C10-C11 -172°  0.000
2          C3-C4-C5-O6 -115°; C4-C5-C7-O8 32°; C5-C7-C9-C10 170°; C7-C9-C10-C11 -68°  0.031
3          C3-C4-C5-O6 -1°; C4-C5-C7-O8 1°; C5-C7-C9-C10 173°; C7-C9-C10-C11 -70°     0.032
4          C3-C4-C5-O6 115°; C4-C5-C7-O8 -29°; C5-C7-C9-C10 170°; C7-C9-C10-C11 167°  0.034
5          C3-C4-C5-O6 -3°; C4-C5-C7-O8 5°; C5-C7-C9-C10 76°; C7-C9-C10-C11 64°       0.042

### CC#CCC(=O)C(=O)CC(F)(F)F

conformer  shape                                                                        relative energy (eV)
1          C3-C4-C5-O6 122°; C4-C5-C7-O8 -36°; C5-C7-C9-C10 -79°; C7-C9-C10-F11 60°     0.000
2          C3-C4-C5-O6 0°; C4-C5-C7-O8 0°; C5-C7-C9-C10 -180°; C7-C9-C10-F11 61°        0.013
3          C3-C4-C5-O6 -112°; C4-C5-C7-O8 19°; C5-C7-C9-C10 -179°; C7-C9-C10-F11 -179°  0.014
4          C3-C4-C5-O6 113°; C4-C5-C7-O8 -20°; C5-C7-C9-C10 180°; C7-C9-C10-F11 178°    0.016
5          C3-C4-C5-O6 0°; C4-C5-C7-O8 -16°; C5-C7-C9-C10 -91°; C7-C9-C10-F11 176°      0.026

### CC#CCC(=O)C(=O)CCCl

conformer  shape                                                                         relative energy (eV)
1          C3-C4-C5-O6 0°; C4-C5-C7-O8 0°; C5-C7-C9-C10 -179°; C7-C9-C10-Cl11 180°       0.000
2          C3-C4-C5-O6 -114°; C4-C5-C7-O8 26°; C5-C7-C9-C10 -177°; C7-C9-C10-Cl11 -178°  0.000
3          C3-C4-C5-O6 114°; C4-C5-C7-O8 -28°; C5-C7-C9-C10 179°; C7-C9-C10-Cl11 177°    0.000
4          C3-C4-C5-O6 -1°; C4-C5-C7-O8 1°; C5-C7-C9-C10 -180°; C7-C9-C10-Cl11 -179°     0.001
5          C3-C4-C5-O6 -1°; C4-C5-C7-O8 7°; C5-C7-C9-C10 164°; C7-C9-C10-Cl11 -71°       0.004